**Computed bonds broken and formed (isolated molecules, 298.15 K, bond dissociation enthalpies in kJ/mol, from a machine-learned potential, ±3 kJ/mol)**

CC(=O)Nc1nc(Cc2ccccc2)cs1 + CCl → C + CC(=O)Nc1nc(Cc2ccccc2Cl)cs1: ΔH -23 kJ/mol
  broken: H-C in CC(=O)Nc1nc(Cc2ccccc2)cs1 472, C-Cl in CCl 350
  formed: H-C in C 438, C-Cl in CC(=O)Nc1nc(Cc2ccccc2Cl)cs1 407

CC(=O)Nc1nc(N(C)C)cs1 + ClCl → CC(=O)Nc1nc(N(C)C)c(Cl)s1 + Cl: ΔH -93 kJ/mol
  broken: C-H in CC(=O)Nc1nc(N(C)C)cs1 463, Cl-Cl in ClCl 242
  formed: C-Cl in CC(=O)Nc1nc(N(C)C)c(Cl)s1 367, H-Cl in Cl 431